# Conformers (computed, gas phase, atoms numbered as in the SMILES, hydrogens last, ±0.1 kcal/mol)

## C=C[C@@H]1CCC(=O)[C@H](C2CC2)C1

conformer: shape | energy above the lowest (kcal/mol)
1: C1-C2-C3-C4 -118°; C6-C8-C9-C10 158° | 0.00
2: C1-C2-C3-C4 122°; C6-C8-C9-C10 87° | 0.40
3: C1-C2-C3-C4 -119°; C6-C8-C9-C10 -173° | 1.52
4: C1-C2-C3-C4 -119°; C6-C8-C9-C10 35° | 1.83
5: C1-C2-C3-C4 120°; C6-C8-C9-C10 -173° | 1.91

## NC(=O)[C@@H](CC=O)C[N+](=O)[O-]

1: H12-N1-C2-O3 173°; N1-C2-C4-C5 80°; C2-C4-C5-C6 -81°; C4-C5-C6-O7 1°; C2-C4-C8-N9 174°; hydrogen bond N1-H···O7 2.09 Å | 0.00
2: H12-N1-C2-O3 1°; N1-C2-C4-C5 86°; C2-C4-C5-C6 -80°; C4-C5-C6-O7 -3°; C2-C4-C8-N9 64°; hydrogen bond N1-H···O7 2.22 Å | 0.64
3: H12-N1-C2-O3 -166°; N1-C2-C4-C5 145°; C2-C4-C5-C6 -172°; C4-C5-C6-O7 -1°; C2-C4-C8-N9 68°; hydrogen bond N1-H···O10 2.27 Å | 1.32

## CO[C@@H]1C=C(C2CC2)C1

1: C1-O2-C3-C4 177°; C4-C5-C6-C7 74° | 0.00
2: C1-O2-C3-C4 176°; C4-C5-C6-C7 -77° | 0.18
3: C1-O2-C3-C4 42°; C4-C5-C6-C7 72° | 0.85
4: C1-O2-C3-C4 41°; C4-C5-C6-C7 -77° | 1.11